**Calculated reaction energies (isolated molecules, 298.15 K, from a machine-learned potential, ±0.7 kcal/mol)**

| reaction | ΔH (kcal/mol) |
| --- | --- |
| CCc1cc(OC)no1 + ClCl (chlorine) = COc1cc(C(C)Cl)on1 + Cl (hydrogen chloride) | -27.4 |
| CCc1cc(OC)no1 + ClCl (chlorine) = CCc1onc(OC)c1Cl + Cl (hydrogen chloride) | -24.8 |
| CCc1cc(OC)no1 + O[N+](=O)[O-] (nitric acid) = CCc1onc(OC)c1[N+](=O)[O-] + O (water) | -24.1 |
| CCc1cc(OC)no1 + C (methane) = CC (ethane) + COc1cc(C)on1 | 2.3 |
| CCc1cc(OC)no1 + ClCl (chlorine) = CCc1cc(OCCl)no1 + Cl (hydrogen chloride) | -28.3 |
| CCc1cc(OC)on1 + O[N+](=O)[O-] (nitric acid) = CCc1noc(OC)c1[N+](=O)[O-] + O (water) | -25.9 |
| CCc1cc(OC)on1 + ClCl (chlorine) = COc1cc(CCCl)no1 + Cl (hydrogen chloride) | -28.3 |
| CCc1cc(OC)on1 + C (methane) = CC (ethane) + COc1cc(C)no1 | 2.3 |
| CCc1cc(OC)on1 + ClCl (chlorine) = CCc1noc(OC)c1Cl + Cl (hydrogen chloride) | -24.7 |
| CCc1cc(OC)on1 + ClCl (chlorine) = CCc1cc(OCCl)on1 + Cl (hydrogen chloride) | -28.4 |
| CCc1cc(S(C)(=O)=O)no1 + ClCl (chlorine) = CCc1cc(S(=O)(=O)CCl)no1 + Cl (hydrogen chloride) | -21.8 |
| CCc1cc(S(C)(=O)=O)no1 + ClCl (chlorine) = CCc1onc(S(C)(=O)=O)c1Cl + Cl (hydrogen chloride) | -22.9 |
| CCc1cc(S(C)(=O)=O)no1 + O[N+](=O)[O-] (nitric acid) = CCc1onc(S(C)(=O)=O)c1[N+](=O)[O-] + O (water) | -20.3 |
| CCc1cc(S(C)(=O)=O)no1 + C (methane) = CC (ethane) + Cc1cc(S(C)(=O)=O)no1 | 2.6 |
| CCc1cc(S(C)(=O)=O)no1 + ClCl (chlorine) = CS(=O)(=O)c1cc(CCCl)on1 + Cl (hydrogen chloride) | -26.9 |
| CCc1cc(S)no1 + ClCl (chlorine) = Sc1cc(CCCl)on1 + Cl (hydrogen chloride) | -27.6 |
| CCc1cc(S)no1 + ClCl (chlorine) = CCc1onc(S)c1Cl + Cl (hydrogen chloride) | -25.4 |
| CCc1cc(S)no1 + ClCl (chlorine) = CC(Cl)c1cc(S)no1 + Cl (hydrogen chloride) | -27.1 |
| CCc1cc(S)no1 + C (methane) = CC (ethane) + Cc1cc(S)no1 | 2.3 |
| CCc1cc(S)no1 + O[N+](=O)[O-] (nitric acid) = CCc1onc(S)c1[N+](=O)[O-] + O (water) | -25.6 |
| CCc1cc([N+](=O)[O-])no1 + ClCl (chlorine) = CCc1onc([N+](=O)[O-])c1Cl + Cl (hydrogen chloride) | -21.6 |
| CCc1cc([N+](=O)[O-])no1 + ClCl (chlorine) = O=[N+]([O-])c1cc(CCCl)on1 + Cl (hydrogen chloride) | -27.1 |
| CCc1cc([N+](=O)[O-])no1 + O[N+](=O)[O-] (nitric acid) = CCc1onc([N+](=O)[O-])c1[N+](=O)[O-] + O (water) | -18.2 |
| CCc1cc([N+](=O)[O-])no1 + ClCl (chlorine) = CC(Cl)c1cc([N+](=O)[O-])no1 + Cl (hydrogen chloride) | -26.7 |
| CCc1cc([N+](=O)[O-])no1 + C (methane) = CC (ethane) + Cc1cc([N+](=O)[O-])no1 | 2.4 |
| CCc1cc([N+](=O)[O-])no1 + 3 [H][H] (hydrogen) = CCc1cc(N)no1 + 2 O (water) | -119.1 |
| CN(C)c1cc(-c2ccccc2)on1 + O[N+](=O)[O-] (nitric acid) = CN(C)c1noc(-c2ccccc2)c1[N+](=O)[O-] + O (water) | -20.7 |
| CN(C)c1cc(-c2ccccc2)on1 + ClCl (chlorine) = CN(C)c1cc(-c2ccc(Cl)cc2)on1 + Cl (hydrogen chloride) | -29.2 |
| CN(C)c1cc(-c2ccccc2)on1 + ClCl (chlorine) = CN(CCl)c1cc(-c2ccccc2)on1 + Cl (hydrogen chloride) | -32.5 |
| CN(C)c1cc(-c2ccccc2)on1 + O[N+](=O)[O-] (nitric acid) = CN(C)c1cc(-c2ccc([N+](=O)[O-])cc2)on1 + O (water) | -30.0 |
| CN(C)c1cc(-c2ccccc2)on1 + ClCl (chlorine) = CN(C)c1cc(-c2cccc(Cl)c2)on1 + Cl (hydrogen chloride) | -29.1 |
| CN(C)c1cc(Br)no1 + Cl (hydrogen chloride) = CN(C)c1cc(Cl)no1 + Br (hydrogen bromide) | 1.1 |
| CN(C)c1cc(Br)no1 + ClCl (chlorine) = CN(C)c1onc(Br)c1Cl + Cl (hydrogen chloride) | -22.5 |
| CN(C)c1cc(Br)no1 + ClCl (chlorine) = CN(CCl)c1cc(Br)no1 + Cl (hydrogen chloride) | -31.0 |
| CN(C)c1cc(Br)no1 + O[N+](=O)[O-] (nitric acid) = CN(C)c1onc(Br)c1[N+](=O)[O-] + O (water) | -21.9 |
| CN(C)c1cc(C(F)(F)F)no1 + ClCl (chlorine) = CN(C)c1onc(C(F)(F)F)c1Cl + Cl (hydrogen chloride) | -21.8 |
| CN(C)c1cc(C(F)(F)F)no1 + O[N+](=O)[O-] (nitric acid) = CN(C)c1onc(C(F)(F)F)c1[N+](=O)[O-] + O (water) | -21.1 |
| CN(C)c1cc(C(F)(F)F)no1 + C (methane) = Cc1cc(N(C)C)on1 + FC(F)F (fluoroform) | -0.8 |
| CN(C)c1cc(C(F)(F)F)no1 + ClCl (chlorine) = CN(CCl)c1cc(C(F)(F)F)no1 + Cl (hydrogen chloride) | -30.9 |